## Conformers of O=C(COc1nnns1)c1nc2cn[nH]c2nc1OCF, calculated (isolated molecules, atoms numbered as in the SMILES, hydrogens last, ±0.1 kcal/mol)

conformer: shape | energy above the lowest (kcal/mol)
1: O1-C2-C3-O4 4°; C2-C3-O4-C5 72°; C3-O4-C5-N6 8°; O1-C2-C10-N11 166°; N17-C18-O19-C20 3° | 0.00
2: O1-C2-C3-O4 5°; C2-C3-O4-C5 71°; C3-O4-C5-N6 8°; O1-C2-C10-N11 168°; N17-C18-O19-C20 0° | 1.81